**Computed bond lengths and angles (gas phase, atoms numbered as in the SMILES, hydrogens last)**

CN1CCO[C@H](C(F)(F)F)C1:

bond: length (Å)
- C1-N2: 1.451
- N2-C3: 1.455
- C3-C4: 1.512
- C4-O5: 1.421
- O5-C6: 1.405
- C6-C7: 1.515
- C7-F8: 1.341
- C7-F9: 1.331
- C7-F10: 1.333
- C6-C11: 1.519
- C11-N2: 1.454

angle: value (degrees)
- C1-N2-C3: 110.9
- C1-N2-C11: 110.6
- C3-N2-C11: 109.4
- N2-C3-C4: 109.5
- C3-C4-O5: 110.8
- C4-O5-C6: 110.5
- O5-C6-C7: 106.7
- O5-C6-C11: 111.4
- C7-C6-C11: 111.9
- C6-C7-F8: 109.7
- C6-C7-F9: 111.7
- C6-C7-F10: 112.5
- F8-C7-F9: 107.6
- F8-C7-F10: 107.4

C[C@H]1C[C@H](Cc2ccccc2)C(=O)O1:

bond: length (Å)
- C1-C2: 1.507
- C2-C3: 1.529
- C3-C4: 1.526
- C4-C5: 1.539
- C5-C6: 1.505
- C6:C7: 1.397
- C7:C8: 1.390
- C8:C9: 1.391
- C9:C10: 1.390
- C10:C11: 1.391
- C4-C12: 1.521
- C12=O13: 1.199
- C12-O14: 1.349
- O14-C2: 1.446
- C11:C6: 1.395

angle: value (degrees)
- C1-C2-C3: 114.8
- C1-C2-O14: 108.7
- C3-C2-O14: 105.0
- C2-C3-C4: 103.9
- C3-C4-C5: 115.5
- C3-C4-C12: 103.0
- C5-C4-C12: 110.2
- C4-C5-C6: 113.3
- C5-C6-C7: 120.6
- C5-C6-C11: 120.7
- C7-C6-C11: 118.7
- C6-C7-C8: 120.6
- C7-C8-C9: 120.2
- C8-C9-C10: 119.6